Computed geometry (gas phase, Å, at the energy minimum)

**CC(C)(C)[C@H]1CC[C@@H]1[SiH3], C8H18Si**

27
CC(C)(C)[C@H]1CC[C@@H]1[SiH3]
H 0.5617 -0.9433 -3.1855
H 3.0182 -0.4554 0.3842
H -0.7511 2.6271 0.7740
H -1.5785 -0.9100 1.7659
C -1.5047 0.8687 -1.1939
H 0.5528 -0.7177 2.1734
H -2.9229 -0.3836 0.7596
C 1.0483 -1.0058 -0.4388
H 2.5082 -2.1451 -2.4732
C -1.0532 0.5476 0.2297
H 0.3743 -1.8506 -0.2810
Si 1.6620 -0.9634 -2.1981
H 2.4822 0.2540 -2.3851
H -1.7418 -1.5164 0.1143
H -2.3677 2.0147 1.1366
C 0.4504 0.2747 0.2253
H 0.9451 1.1535 -0.2045
H -1.3419 0.0201 -1.8595
H -0.9560 1.7235 -1.5936
H 1.6295 0.6923 2.1169
C -1.8623 -0.6386 0.7491
C -1.3076 1.7575 1.1278
C 1.1859 -0.1087 1.5284
H 2.4167 -1.9616 1.0991
C 2.1225 -0.9986 0.6881
H -2.5685 1.1108 -1.2142
H -1.0015 1.5540 2.1550

Rotational constants (GHz): 1.886, 0.976, 0.778

**C1=C[C@H](c2ccccc2)[C@H](C2CCC2)CC1, C16H20**

36
C1=C[C@H](c2ccccc2)[C@H](C2CCC2)CC1
C -1.2613 1.3736 -1.5176
H -0.2834 1.0986 1.7031
C 0.1519 2.9821 -2.6295
H -0.6600 -2.7125 -0.1713
C -2.2558 0.5710 1.1512
H -4.0749 -0.4475 1.2495
C -0.2167 -0.8362 0.7890
C 1.9459 -2.2701 0.4368
C -0.7784 0.6023 0.8622
H -1.1620 -1.3022 -1.0827
C 1.2287 -0.9018 0.3451
C -0.4771 1.4437 -0.3646
H 2.0336 -0.3736 2.3081
H 1.3342 -0.4967 -0.6647
H 3.8513 -1.2840 0.0143
H -0.2614 -1.2289 1.8138
C 0.9305 3.0758 -1.4810
H -2.7062 1.5002 1.4810
H 2.7096 0.6764 1.0447
H -1.5682 2.0624 -3.5240
H -2.1361 0.7377 -1.5284
C 0.6141 2.3145 -0.3618
C -3.0212 -0.5123 1.0044
C -0.9472 2.1308 -2.6416
H 1.7791 3.7452 -1.4537
H -2.4908 -2.5387 1.3639
H 3.8392 -1.9744 1.6465
C -1.1077 -1.7218 -0.0753
H 1.9914 -2.8878 -0.4578
H -3.2012 -2.2584 -0.2051
C 3.2241 -1.5226 0.8718
C -2.5052 -1.8370 0.5235
H 0.3912 3.5760 -3.5001
H 1.5366 -2.8616 1.2581
H 1.2184 2.3997 0.5322
C 2.3350 -0.3218 1.2600

Rotational constants (GHz): 0.631, 0.491, 0.328

**CS(=O)(=O)c1cccc(CCC(=O)O)c1, C10H12O4S**

27
CS(=O)(=O)c1cccc(CCC(=O)O)c1
C 0.8582 -0.2259 -0.3408
C 1.1647 1.0092 -0.9138
O -0.4411 -1.8997 -3.9176
H 0.7600 3.1149 -0.9697
H -0.3722 -1.4253 -4.7559
H 1.9029 1.0518 -1.7024
H -0.5431 2.0652 3.7680
O -2.4494 -0.5373 2.4114
O 1.4279 -0.7196 -3.5650
H -0.3714 -2.3617 -1.4954
S -1.9498 0.8056 2.3564
H 2.4802 -1.2749 -1.2597
C -1.0020 1.0823 3.8228
H -0.3823 -1.2162 1.1240
C 0.6502 -2.2273 -1.8493
C 0.5166 2.1708 -0.5038
H -1.7089 1.0347 4.6482
O -2.8453 1.9139 2.2034
H 1.6708 -2.1618 0.0280
H -0.9838 3.0045 0.8095
C -0.7450 0.8902 1.0703
H 1.0500 -3.2250 -2.0439
H -0.2539 0.2999 3.9140
C 0.6141 -1.5165 -3.1750
C -0.4498 2.1203 0.4924
C -0.1066 -0.2755 0.6643
C 1.5089 -1.4966 -0.8202

Rotational constants (GHz): 1.129, 0.267, 0.251

**CC[C@](C)([C@H](N)NO)[C@]1(C(=O)O)Cc2[nH]ccc2[C@@H]2CC[C@@H]21, C16H25N3O3**

47
CC[C@](C)([C@H](N)NO)[C@]1(C(=O)O)Cc2[nH]ccc2[C@@H]2CC[C@@H]21
C 1.4285 -1.2331 -0.7046
H 3.0104 -0.1474 0.7114
N -1.2365 -0.8340 -3.6230
C -2.1067 -0.3452 0.7211
C 1.1696 0.9600 0.5069
C -1.3575 -2.1365 -0.2198
H 0.1876 2.9341 4.0891
C 1.9575 -0.5421 2.5402
C -0.9560 -0.7629 -2.2830
C 2.3143 0.3724 1.3738
H -2.5352 -3.6418 -2.5945
C 0.1780 1.7211 1.4207
H -0.2735 -1.2604 1.4318
O 1.5952 -2.2847 -0.1431
N -0.8071 2.4686 0.6601
H 0.5407 0.7408 -2.2919
H -1.4633 2.8839 1.3094
H -2.2085 -2.2509 -4.8928
H 1.2165 -0.0851 3.1949
H 1.5921 -1.5084 2.2046
H -2.2979 0.1476 1.6724
C -1.4490 -1.8972 -1.6869
N 0.9281 2.5312 2.3949
H 1.3641 3.2998 1.8931
H -3.5933 -1.8847 -0.0130
H -2.7260 -2.3018 1.4844
C -1.9045 -2.0030 -3.8916
H 2.7923 -1.6255 -1.9070
H -0.9719 -0.1488 -4.3046
C 1.8487 1.9536 -0.4490
H -0.3666 1.0014 2.0263
H 2.8669 1.2224 1.7723
H 2.5484 1.4345 -1.1007
H -2.4197 0.3161 -0.0816
O 2.1985 -0.8775 -1.7614
H -0.9004 1.1833 -1.3741
C -2.0538 -2.6856 -2.7115
H -0.3621 3.2357 0.1708
C -2.6608 -1.7706 0.5354
O -0.0595 3.2040 3.2025
H 1.1404 2.4850 -1.0811
H -0.9266 -3.1115 0.0011
H 2.4216 2.6898 0.1170
C -0.6832 -0.9199 0.4843
H 2.8505 -0.7208 3.1389
C 0.4006 -0.1659 -0.3169
C -0.2310 0.3602 -1.6251

Rotational constants (GHz): 0.492, 0.225, 0.209

**CC[C@](C)([C@H](N)NO)[C@@]1(C(=O)O)Cc2[nH]ccc2[C@@H]2CC[C@H]21, C16H25N3O3**

47
CC[C@](C)([C@H](N)NO)[C@@]1(C(=O)O)Cc2[nH]ccc2[C@@H]2CC[C@H]21
C 1.0670 -2.8150 -0.1115
C 0.0250 -0.8473 2.5785
H -1.8725 1.9437 -3.6976
N 0.4968 -3.2241 -2.2134
N -1.5092 1.8451 -1.8409
H -0.3995 3.5635 2.7317
C 0.5059 -2.2622 -1.2401
H 0.9799 -0.2732 -1.7286
C 0.0959 -0.8327 -1.4244
C 1.3994 -4.1642 -0.4085
H 0.6886 -0.0122 2.7954
C 1.5708 1.2960 0.2442
C 1.1087 -1.8987 1.0550
H 1.6759 -2.2809 3.2152
H -0.9588 -1.8537 1.0185
H 0.1577 -3.0388 2.6706
H 1.0975 -5.2710 -2.3234
O -1.6193 2.6108 -3.0568
H -1.5261 2.5788 0.8547
H 0.0516 3.9654 -2.0502
H 0.6858 3.8124 1.3636
H 1.9770 -1.2384 1.0116
H 1.8246 0.9102 1.2276
O -2.4694 -1.2232 -0.9478
H -1.0166 1.3271 1.9095
H 0.1279 -3.1096 -3.1381
H -0.8573 -0.7846 3.2118
C -0.4945 -0.1386 -0.1353
C -2.0205 -0.1798 -0.2132
H 1.9645 2.3055 0.1599
H -0.6192 -0.7388 -2.2386
C 0.8229 -2.1849 2.5483
H 2.0800 0.6807 -0.4949
H -3.4287 -1.2126 -0.8401
H -0.4805 3.9625 -0.5145
C 0.0516 1.3272 0.0205
N 0.1644 3.5126 -1.1526
C -0.1896 -1.0762 1.0647
O -2.7962 0.5226 0.3879
H 1.8424 -4.8911 0.2506
C -0.1696 2.1092 -1.3034
C -0.6328 2.0657 1.2118
H 0.5138 1.7146 -2.0562
C 0.2264 3.0570 1.9972
C 1.0323 -4.3865 -1.7159
H 1.0247 2.5571 2.5435
H -2.1988 2.2704 -1.2266

Rotational constants (GHz): 0.437, 0.239, 0.200